## Reaction enthalpies from bond strengths, calculated (isolated molecules, 298.15 K, bond dissociation enthalpies in kcal/mol, from a machine-learned potential, ±0.5 kcal/mol)

CNC(=O)NCC=O + [H][H] → CNC=O + NCC=O
Broken: C-N in CNC(=O)NCC=O 94.8, H-H in [H][H] 104.1
Formed: C-H in CNC=O 94.2, N-H in NCC=O 100.8
ΔH = 198.9 - 195.0 = 3.9 kcal/mol

CC(=O)C1CC1 + CCl → CC + O=C(Cl)C1CC1
Broken: C-C in CC(=O)C1CC1 85.2, C-Cl in CCl 83.6
Formed: C-C in CC 90.0, C-Cl in O=C(Cl)C1CC1 84.5
ΔH = 168.8 - 174.5 = -5.7 kcal/mol